## Calculated conformers (isolated molecules, atoms numbered as in the SMILES, hydrogens last, ±0.1 kcal/mol)

### SC/C=C/c1cccs1

conformer,shape,ΔE (kcal/mol)
1,H10-S1-C2-C3 58°; S1-C2-C3-C4 -117°; C3-C4-C5-C6 179°,0.00
2,H10-S1-C2-C3 57°; S1-C2-C3-C4 -117°; C3-C4-C5-C6 -3°,1.07
3,H10-S1-C2-C3 -64°; S1-C2-C3-C4 -111°; C3-C4-C5-C6 -178°,1.11
4,H10-S1-C2-C3 -163°; S1-C2-C3-C4 -111°; C3-C4-C5-C6 180°,1.19
5,H10-S1-C2-C3 63°; S1-C2-C3-C4 113°; C3-C4-C5-C6 3°,2.26

17
SC/C=C/c1cccs1 conformer 1, 0.00 kcal/mol
S 3.546 1.968 0.582
C 2.575 1.247 -0.782
C 1.147 1.047 -0.414
C 0.568 -0.160 -0.369
C -0.809 -0.433 -0.001
C -1.415 -1.665 0.032
C -2.774 -1.610 0.439
C -3.181 -0.336 0.710
S -1.919 0.799 0.473
H 3.276 1.004 1.469
H 2.677 1.972 -1.589
H 3.031 0.314 -1.106
H 0.585 1.936 -0.149
H 1.154 -1.036 -0.627
H -0.894 -2.574 -0.229
H -3.417 -2.472 0.527
H -4.151 -0.002 1.036

17
SC/C=C/c1cccs1 conformer 2, 1.07 kcal/mol
S 2.067 -1.571 3.069
C 1.863 0.046 2.253
C 0.688 0.074 1.341
C 0.799 0.267 0.020
C -0.312 0.283 -0.921
C -1.653 0.067 -0.715
C -2.420 0.174 -1.901
C -1.657 0.470 -2.996
S -0.006 0.617 -2.583
H 2.151 -2.286 1.942
H 2.777 0.309 1.724
H 1.738 0.744 3.081
H -0.281 -0.100 1.793
H 1.786 0.428 -0.400
H -2.074 -0.163 0.253
H -3.490 0.036 -1.944
H -1.977 0.605 -4.015

17
SC/C=C/c1cccs1 conformer 3, 1.11 kcal/mol
S 2.241 -0.301 -3.363
C 2.434 0.202 -1.618
C 1.314 -0.260 -0.752
C 0.419 0.564 -0.195
C -0.694 0.167 0.647
C -1.642 0.995 1.195
C -2.609 0.303 1.972
C -2.378 -1.042 2.006
S -0.993 -1.473 1.095
H 2.318 -1.619 -3.147
H 2.478 1.289 -1.645
H 3.394 -0.165 -1.263
H 1.234 -1.331 -0.594
H 0.502 1.632 -0.372
H -1.641 2.063 1.037
H -3.432 0.778 2.482
H -2.945 -1.801 2.515

17
SC/C=C/c1cccs1 conformer 4, 1.19 kcal/mol
S -1.989 0.703 -3.293
C -0.602 -0.367 -2.770
C -0.612 -0.460 -1.283
C 0.333 0.092 -0.511
C 0.385 0.052 0.939
C 1.354 0.611 1.734
C 1.127 0.407 3.120
C -0.014 -0.304 3.357
S -0.814 -0.728 1.903
H -2.006 0.324 -4.576
H -0.748 -1.348 -3.218
H 0.338 0.052 -3.122
H -1.448 -0.984 -0.833
H 1.151 0.627 -0.983
H 2.197 1.150 1.327
H 1.775 0.772 3.902
H -0.428 -0.600 4.306

### SC/C=C\c1cccs1

conformer,shape,ΔE (kcal/mol)
1,H10-S1-C2-C3 47°; S1-C2-C3-C4 -101°; C3-C4-C5-C6 27°,0.00
2,H10-S1-C2-C3 -53°; S1-C2-C3-C4 -97°; C3-C4-C5-C6 35°,0.57
3,H10-S1-C2-C3 69°; S1-C2-C3-C4 130°; C3-C4-C5-C6 36°,1.55
4,H10-S1-C2-C3 -166°; S1-C2-C3-C4 -131°; C3-C4-C5-C6 -37°,1.96

17
SC/C=C\c1cccs1 conformer 1, 0.00 kcal/mol
S -0.424 0.954 3.033
C 0.475 -0.380 2.166
C 1.570 0.145 1.308
C 1.514 0.303 -0.024
C 0.382 0.027 -0.900
C -0.974 0.022 -0.663
C -1.740 -0.285 -1.817
C -0.963 -0.503 -2.920
S 0.697 -0.331 -2.559
H -0.570 1.747 1.966
H -0.226 -0.985 1.597
H 0.880 -0.990 2.972
H 2.483 0.433 1.814
H 2.406 0.667 -0.519
H -1.414 0.261 0.293
H -2.817 -0.334 -1.829
H -1.280 -0.751 -3.919

17
SC/C=C\c1cccs1 conformer 2, 0.57 kcal/mol
S 1.741 -1.432 2.048
C 1.624 0.263 1.377
C 0.328 0.937 1.672
C -0.730 1.018 0.852
C -0.851 0.406 -0.466
C -0.360 -0.790 -0.932
C -0.713 -1.046 -2.283
C -1.472 -0.047 -2.824
S -1.763 1.203 -1.696
H 1.417 -1.121 3.308
H 1.766 0.142 0.304
H 2.454 0.843 1.771
H 0.253 1.422 2.638
H -1.582 1.599 1.186
H 0.187 -1.480 -0.308
H -0.427 -1.934 -2.824
H -1.873 0.018 -3.821

17
SC/C=C\c1cccs1 conformer 3, 1.55 kcal/mol
S -0.414 3.034 1.902
C 0.462 1.816 0.869
C 0.749 0.550 1.607
C 0.474 -0.694 1.191
C -0.093 -1.073 -0.100
C 0.102 -0.534 -1.349
C -0.619 -1.208 -2.368
C -1.348 -2.257 -1.884
S -1.159 -2.427 -0.193
H 0.607 3.299 2.725
H 1.370 2.279 0.486
H -0.201 1.636 0.025
H 1.191 0.666 2.589
H 0.681 -1.509 1.874
H 0.773 0.291 -1.533
H -0.590 -0.935 -3.411
H -1.986 -2.932 -2.429

17
SC/C=C\c1cccs1 conformer 4, 1.96 kcal/mol
S -1.639 -3.032 1.086
C -0.449 -1.649 1.173
C -1.220 -0.399 1.439
C -1.108 0.760 0.775
C -0.159 1.063 -0.292
C 1.153 0.682 -0.444
C 1.756 1.212 -1.614
C 0.898 1.995 -2.334
S -0.638 2.091 -1.591
H -0.739 -4.016 1.182
H 0.102 -1.579 0.239
H 0.247 -1.853 1.986
H -1.960 -0.460 2.228
H -1.787 1.560 1.046
H 1.675 0.078 0.281
H 2.779 1.030 -1.903
H 1.088 2.516 -3.257

### O=C(O)C[C@H](S)Cl

conformer,shape,ΔE (kcal/mol)
1,O1-C2-O3-H8 0°; O1-C2-C4-C5 28°; C2-C4-C5-S6 -166°; C4-C5-S6-H12 -56°,0.00
2,O1-C2-O3-H8 0°; O1-C2-C4-C5 -32°; C2-C4-C5-S6 -67°; C4-C5-S6-H12 -63°,0.01
3,O1-C2-O3-H8 0°; O1-C2-C4-C5 29°; C2-C4-C5-S6 -168°; C4-C5-S6-H12 177°,0.08
4,O1-C2-O3-H8 -1°; O1-C2-C4-C5 -19°; C2-C4-C5-S6 66°; C4-C5-S6-H12 -57°,0.19
5,O1-C2-O3-H8 2°; O1-C2-C4-C5 -135°; C2-C4-C5-S6 -175°; C4-C5-S6-H12 -56°,0.51

12
O=C(O)C[C@H](S)Cl conformer 1, 0.00 kcal/mol
O -1.916 0.039 -0.955
C -0.740 0.108 -1.189
O -0.227 0.043 -2.431
C 0.336 0.329 -0.156
C -0.081 -0.195 1.203
S 0.978 0.378 2.536
Cl -0.178 -1.983 1.133
H -0.977 -0.060 -3.031
H 1.267 -0.131 -0.480
H 0.501 1.406 -0.087
H -1.083 0.149 1.447
H 2.120 -0.083 2.011

12
O=C(O)C[C@H](S)Cl conformer 2, 0.01 kcal/mol
O 0.294 -0.904 -1.812
C 0.661 0.017 -1.133
O 1.252 1.115 -1.636
C 0.564 0.071 0.369
C -0.656 -0.689 0.853
S -2.209 0.083 0.372
Cl -0.532 -0.916 2.624
H 1.306 0.984 -2.591
H 0.542 1.103 0.712
H 1.467 -0.394 0.769
H -0.680 -1.681 0.410
H -2.007 1.210 1.065

12
O=C(O)C[C@H](S)Cl conformer 3, 0.08 kcal/mol
O -0.697 -0.044 -1.966
C -0.231 -0.813 -1.170
O -0.230 -2.146 -1.342
C 0.463 -0.420 0.109
C -0.070 0.893 0.644
S 1.026 1.460 1.955
Cl -1.753 0.663 1.215
H -0.653 -2.313 -2.194
H 1.525 -0.310 -0.127
H 0.365 -1.210 0.850
H -0.132 1.629 -0.150
H 0.387 2.612 2.178

12
O=C(O)C[C@H](S)Cl conformer 4, 0.19 kcal/mol
O -0.695 0.108 1.631
C -0.252 -0.721 0.882
O -0.251 -2.035 1.172
C 0.398 -0.477 -0.455
C 0.098 0.871 -1.086
S 0.740 2.301 -0.209
Cl -1.661 0.980 -1.433
H -0.644 -2.122 2.050
H 1.476 -0.568 -0.310
H 0.089 -1.275 -1.129
H 0.580 0.910 -2.058
H 0.122 2.028 0.946

### C=C[C@H](N/C=C/C)OC(C)=O

conformer,shape,ΔE (kcal/mol)
1,C1-C2-C3-N4 129°; C2-C3-N4-C5 -62°; C3-N4-C5-C6 -143°; C2-C3-O8-C9 -168°; C3-O8-C9-C10 -178°,0.00
2,C1-C2-C3-N4 -18°; C2-C3-N4-C5 171°; C3-N4-C5-C6 145°; C2-C3-O8-C9 -141°; C3-O8-C9-C10 -175°,0.75
3,C1-C2-C3-N4 120°; C2-C3-N4-C5 172°; C3-N4-C5-C6 -13°; C2-C3-O8-C9 -110°; C3-O8-C9-C10 -176°,0.92
4,C1-C2-C3-N4 -18°; C2-C3-N4-C5 172°; C3-N4-C5-C6 -12°; C2-C3-O8-C9 -110°; C3-O8-C9-C10 -175°,1.08
5,C1-C2-C3-N4 -20°; C2-C3-N4-C5 -70°; C3-N4-C5-C6 10°; C2-C3-O8-C9 -167°; C3-O8-C9-C10 -176°,1.54

### CCC(=O)CN

conformer,shape,ΔE (kcal/mol)
1,C1-C2-C3-O4 0°; C2-C3-C5-N6 180°; C3-C5-N6-H14 57°,0.00
2,C1-C2-C3-O4 9°; C2-C3-C5-N6 -171°; C3-C5-N6-H14 67°,0.04
3,C1-C2-C3-O4 10°; C2-C3-C5-N6 -163°; C3-C5-N6-H14 -29°,0.59
4,C1-C2-C3-O4 -78°; C2-C3-C5-N6 -173°; C3-C5-N6-H14 60°,0.94
5,C1-C2-C3-O4 -86°; C2-C3-C5-N6 -165°; C3-C5-N6-H14 -143°,1.40

15
CCC(=O)CN conformer 1, 0.00 kcal/mol
C 2.203 0.722 -0.184
C 0.889 0.208 -0.742
C -0.166 -0.012 0.319
O 0.037 0.213 1.491
C -1.511 -0.535 -0.165
N -2.513 -0.744 0.856
H 2.056 1.667 0.334
H 2.619 0.019 0.533
H 2.925 0.872 -0.984
H 1.026 -0.738 -1.272
H 0.474 0.898 -1.482
H -1.891 0.164 -0.914
H -1.333 -1.470 -0.700
H -2.663 0.123 1.358
H -2.153 -1.387 1.550

15
CCC(=O)CN conformer 2, 0.04 kcal/mol
C -0.082 0.069 2.323
C 0.603 0.220 0.978
C -0.306 -0.063 -0.195
O -1.499 -0.226 -0.069
C 0.362 -0.143 -1.560
N -0.531 -0.202 -2.697
H -0.950 0.720 2.387
H -0.428 -0.951 2.470
H 0.603 0.321 3.131
H 1.479 -0.429 0.896
H 0.983 1.237 0.844
H 1.044 0.702 -1.667
H 0.997 -1.034 -1.547
H -1.030 0.674 -2.777
H -1.246 -0.896 -2.516

15
CCC(=O)CN conformer 3, 0.59 kcal/mol
C 0.442 2.266 -0.413
C 0.614 0.777 -0.650
C -0.319 -0.072 0.177
O -1.236 0.396 0.814
C -0.038 -1.560 0.189
N -1.191 -2.301 0.654
H 1.131 2.833 -1.036
H 0.634 2.515 0.629
H -0.573 2.578 -0.642
H 1.637 0.452 -0.448
H 0.426 0.521 -1.697
H 0.860 -1.680 0.811
H 0.245 -1.868 -0.820
H -1.714 -1.716 1.295
H -0.918 -3.141 1.140

15
CCC(=O)CN conformer 4, 0.94 kcal/mol
C -1.446 -1.271 -0.806
C -0.834 0.113 -1.026
C -0.177 0.587 0.249
O -0.824 1.041 1.167
C 1.331 0.433 0.340
N 1.929 0.748 1.618
H -1.951 -1.615 -1.706
H -2.170 -1.237 0.006
H -0.680 -2.004 -0.550
H -1.614 0.826 -1.289
H -0.105 0.079 -1.836
H 1.586 -0.590 0.051
H 1.766 1.070 -0.437
H 1.541 0.140 2.327
H 1.647 1.681 1.892

### O=C(O)c1cccc(S(=O)(=O)N[C@H]2CCC[C@H]3OCCC[C@@H]32)c1

conformer,shape,ΔE (kcal/mol)
1,O1-C2-O3-H24 -1°; O1-C2-C4-C5 -2°; C7-C8-S9-O10 161°; C8-S9-N12-C13 -63°; S9-N12-C13-C14 101°,0.00
2,O1-C2-O3-H24 0°; O1-C2-C4-C5 175°; C7-C8-S9-O10 26°; C8-S9-N12-C13 -63°; S9-N12-C13-C14 102°,0.18
3,O1-C2-O3-H24 1°; O1-C2-C4-C5 0°; C7-C8-S9-O10 -33°; C8-S9-N12-C13 84°; S9-N12-C13-C14 90°,0.36
4,O1-C2-O3-H24 -1°; O1-C2-C4-C5 0°; C7-C8-S9-O10 138°; C8-S9-N12-C13 80°; S9-N12-C13-C14 85°,0.38
5,O1-C2-O3-H24 0°; O1-C2-C4-C5 -179°; C7-C8-S9-O10 -150°; C8-S9-N12-C13 -63°; S9-N12-C13-C14 98°,0.46